# Computed molecules in contact (isolated molecules, best geometry found, against the relaxed molecules far apart, ±0.004 eV)

pair                                                energy gained on contact (eV)
CSC (dimethyl sulfide) with COC=O (methyl formate)  0.180
O=COCCO with CN (methylamine)                       0.308

17
CSC and COC=O, energy gained on contact 0.180 eV
C -0.26 0.01 2.05
S -1.08 -1.37 1.24
C -2.37 -0.45 0.40
H 0.06 0.74 1.31
H 0.61 -0.38 2.57
H -0.93 0.48 2.77
H -2.95 -1.16 -0.19
H -3.03 0.03 1.12
H -1.94 0.30 -0.26
C 2.07 -0.43 -0.85
O 1.77 0.14 -2.13
C 0.78 1.03 -2.12
O 0.16 1.38 -1.15
H 2.39 0.34 -0.16
H 1.20 -0.94 -0.45
H 2.88 -1.14 -1.03
H 0.62 1.41 -3.13

19
O=COCCO and CN, energy gained on contact 0.308 eV
O -2.23 -1.81 1.90
C -1.20 -2.39 2.06
O -0.12 -2.29 1.28
C -0.26 -1.40 0.16
C 1.09 -1.34 -0.54
O 1.02 -0.50 -1.66
H -0.99 -3.09 2.87
H -0.56 -0.41 0.52
H -1.03 -1.77 -0.51
H 1.36 -2.33 -0.88
H 1.85 -1.01 0.17
H 0.99 0.43 -1.34
C -0.55 2.56 -0.46
N 0.84 2.23 -0.79
H -0.83 2.04 0.46
H -0.73 3.62 -0.31
H -1.20 2.20 -1.25
H 1.45 2.53 -0.05
H 1.12 2.73 -1.62